# Conformers of N[C@@H]1C[C@](Cl)(Nc2nncc3ccccc23)c2nsnc21, computed (isolated molecules, atoms numbered as in the SMILES, hydrogens last, ±0.1 kcal/mol)

conformer  shape                                                 relative energy (kcal/mol)
1          H22-N1-C2-C3 65°; C3-C4-N6-C7 -68°; C4-N6-C7-N8 12°   0.00
2          H22-N1-C2-C3 66°; C3-C4-N6-C7 61°; C4-N6-C7-N8 -15°   0.01
3          H22-N1-C2-C3 171°; C3-C4-N6-C7 60°; C4-N6-C7-N8 -13°  0.54
4          H22-N1-C2-C3 53°; C3-C4-N6-C7 61°; C4-N6-C7-N8 -14°   1.20
5          H22-N1-C2-C3 -80°; C3-C4-N6-C7 -74°; C4-N6-C7-N8 12°  3.72